Geometry and vibrations of COc1cnc2[nH]cnc2n1, C6H6N4O (calculated, isolated molecules, Å, at the energy minimum):

17
COc1cnc2[nH]cnc2n1 C6H6N4O
H -0.85 -2.41 3.30
N -1.42 -1.12 -0.95
N 0.13 -0.86 2.24
H 1.34 2.94 -0.27
N 0.60 0.52 0.29
C 1.76 2.41 -1.12
N -1.44 -2.14 1.27
C -1.02 -1.25 0.31
H 2.59 1.80 -0.78
C -0.79 -0.14 -1.59
H -2.14 -2.85 1.16
O 0.76 1.60 -1.74
C 0.21 0.66 -0.96
C -0.72 -1.85 2.39
H -1.04 0.04 -2.62
C -0.04 -0.47 0.94
H 2.08 3.11 -1.89

Vibrational wavenumbers, cm⁻¹: 98, 158, 211, 213, 235, 392, 404, 464, 476, 497, 586, 627, 642, 707, 755, 812, 841, 878, 908, 945, 1008, 1070, 1096, 1185, 1187, 1218, 1272, 1282, 1358, 1367, 1407, 1432, 1477, 1495, 1504, 1509, 1544, 1619, 1634, 3056, 3134, 3174, 3206, 3258, 3675
Zero-point energy: 3.472 eV
Entropy at 298.15 K (vibrations below 60 cm^-1 counted as 60): 375.9 J/(mol K)
Rotational constants (GHz): 2.900, 0.846, 0.657